Conformers (calculated, gas phase, atoms numbered as in the SMILES, hydrogens last, ±0.4 kJ/mol)

c1ccc(OC[C@H]2NC[C@H]3CCOCC[C@H]32)cc1:

conformer: shape | ΔE (kJ/mol)
1: C3-C4-O5-C6 -1°; C4-O5-C6-C7 -178°; O5-C6-C7-N8 56° | 0.00
2: C3-C4-O5-C6 178°; C4-O5-C6-C7 -178°; O5-C6-C7-N8 -63° | 3.75
3: C3-C4-O5-C6 176°; C4-O5-C6-C7 -177°; O5-C6-C7-N8 -56° | 4.69
4: C3-C4-O5-C6 1°; C4-O5-C6-C7 81°; O5-C6-C7-N8 55° | 6.03
5: C3-C4-O5-C6 -2°; C4-O5-C6-C7 -179°; O5-C6-C7-N8 -65° | 8.40

c1ccc(OC[C@H]2NC[C@H]3CCOCC[C@@H]32)cc1:

1: C3-C4-O5-C6 179°; C4-O5-C6-C7 -179°; O5-C6-C7-N8 62° | 0.00
2: C3-C4-O5-C6 -175°; C4-O5-C6-C7 179°; O5-C6-C7-N8 68° | 0.50
3: C3-C4-O5-C6 -2°; C4-O5-C6-C7 -179°; O5-C6-C7-N8 -62° | 0.89
4: C3-C4-O5-C6 -1°; C4-O5-C6-C7 -180°; O5-C6-C7-N8 -61° | 1.00
5: C3-C4-O5-C6 171°; C4-O5-C6-C7 -73°; O5-C6-C7-N8 -169° | 1.27

c1ccc(OC[C@H]2NC[C@@H]3CCOCC[C@H]32)cc1:

1: C3-C4-O5-C6 -178°; C4-O5-C6-C7 -179°; O5-C6-C7-N8 68° | 0.00
2: C3-C4-O5-C6 0°; C4-O5-C6-C7 -179°; O5-C6-C7-N8 -56° | 0.28
3: C3-C4-O5-C6 2°; C4-O5-C6-C7 179°; O5-C6-C7-N8 171° | 0.29
4: C3-C4-O5-C6 178°; C4-O5-C6-C7 -179°; O5-C6-C7-N8 -57° | 0.33
5: C3-C4-O5-C6 -4°; C4-O5-C6-C7 -179°; O5-C6-C7-N8 -67° | 2.11

c1ccc(OC[C@H]2NC[C@H]3NCC[C@H]32)nc1:

1: C3-C4-O5-C6 179°; C4-O5-C6-C7 -83°; O5-C6-C7-N8 -174° | 0.00
2: C3-C4-O5-C6 -178°; C4-O5-C6-C7 -180°; O5-C6-C7-N8 -178° | 3.30
3: C3-C4-O5-C6 -180°; C4-O5-C6-C7 178°; O5-C6-C7-N8 -178° | 4.07
4: C3-C4-O5-C6 179°; C4-O5-C6-C7 -78°; O5-C6-C7-N8 -168° | 6.40
5: C3-C4-O5-C6 179°; C4-O5-C6-C7 179°; O5-C6-C7-N8 70° | 8.69

c1ccc(OC[C@H]2NC[C@H]3NCC[C@@H]32)nc1:

1: C3-C4-O5-C6 180°; C4-O5-C6-C7 -178°; O5-C6-C7-N8 -179° | 0.00
2: C3-C4-O5-C6 172°; C4-O5-C6-C7 97°; O5-C6-C7-N8 -73°; hydrogen bond N8-H···N15 2.18 Å | 2.00
3: C3-C4-O5-C6 178°; C4-O5-C6-C7 -95°; O5-C6-C7-N8 -60° | 2.10
4: C3-C4-O5-C6 -179°; C4-O5-C6-C7 -179°; O5-C6-C7-N8 -61° | 2.76
5: C3-C4-O5-C6 179°; C4-O5-C6-C7 83°; O5-C6-C7-N8 68° | 2.81

c1ccc(OC[C@H]2NC[C@@H]3NCC[C@H]23)nc1:

1: C3-C4-O5-C6 -179°; C4-O5-C6-C7 -177°; O5-C6-C7-N8 60° | 0.00
2: C3-C4-O5-C6 -180°; C4-O5-C6-C7 173°; O5-C6-C7-N8 178° | 1.04
3: C3-C4-O5-C6 -179°; C4-O5-C6-C7 82°; O5-C6-C7-N8 56° | 1.49
4: C3-C4-O5-C6 180°; C4-O5-C6-C7 178°; O5-C6-C7-N8 66° | 2.31
5: C3-C4-O5-C6 -179°; C4-O5-C6-C7 83°; O5-C6-C7-N8 67° | 2.95